# Conformers (computed, gas phase, atoms numbered as in the SMILES, hydrogens last, ±0.1 kcal/mol)

## C[C@@H](c1c[nH]c(C(C)(C)C)n1)c1nnon1

conformer  shape                                                    relative energy (kcal/mol)
1          C1-C2-C3-C4 -114°; N5-C6-C7-C8 6°; C1-C2-C12-N13 179°    0.00
2          C1-C2-C3-C4 115°; N5-C6-C7-C8 135°; C1-C2-C12-N13 165°   0.07
3          C1-C2-C3-C4 103°; N5-C6-C7-C8 -58°; C1-C2-C12-N13 -66°   0.28
4          C1-C2-C3-C4 110°; N5-C6-C7-C8 -58°; C1-C2-C12-N13 159°   0.47
5          C1-C2-C3-C4 -121°; N5-C6-C7-C8 157°; C1-C2-C12-N13 -40°  1.12

## C[C@@H](c1c[nH]c2c1CCCC2)c1nccc2ccccc12

conformer  shape                                 relative energy (kcal/mol)
1          C1-C2-C3-C4 -96°; C1-C2-C12-N13 -11°  0.00
2          C1-C2-C3-C4 89°; C1-C2-C12-N13 -17°   0.08
3          C1-C2-C3-C4 86°; C1-C2-C12-N13 -19°   0.18
4          C1-C2-C3-C4 -94°; C1-C2-C12-N13 -10°  0.40

## C[C@@H](c1c[nH]c2ccccc12)[C@@H]1COc2[nH]ccc21

conformer  shape                                  relative energy (kcal/mol)
1          C1-C2-C3-C4 21°; C1-C2-C12-C13 60°     0.00
2          C1-C2-C3-C4 -119°; C1-C2-C12-C13 178°  0.50
3          C1-C2-C3-C4 100°; C1-C2-C12-C13 176°   0.82
4          C1-C2-C3-C4 21°; C1-C2-C12-C13 -83°    0.84
5          C1-C2-C3-C4 111°; C1-C2-C12-C13 71°    1.67

## C[C@@H](c1c[nH]cn1)[C@@H]1C[C@@H]2[C@@H]1CO[C@H]1C[C@@H]([Si](C)(C)C)CCC[C@H]21

conformer  shape                                                       relative energy (kcal/mol)
1          C1-C2-C3-C4 -119°; C1-C2-C8-C9 178°; C15-C16-Si17-C18 74°   0.00
2          C1-C2-C3-C4 -117°; C1-C2-C8-C9 178°; C15-C16-Si17-C18 -50°  0.00
3          C1-C2-C3-C4 28°; C1-C2-C8-C9 177°; C15-C16-Si17-C18 -51°    0.75
4          C1-C2-C3-C4 108°; C1-C2-C8-C9 175°; C15-C16-Si17-C18 72°    0.78

## C[C@@H](c1c[nH]cn1)[C@@H]1C[C@@H]2[C@H]1CO[C@H]1C[C@H]([Si](C)(C)C)CCC[C@H]21

conformer  shape                                                       relative energy (kcal/mol)
1          C1-C2-C3-C4 27°; C1-C2-C8-C9 -73°; C15-C16-Si17-C18 166°    0.00
2          C1-C2-C3-C4 -134°; C1-C2-C8-C9 -72°; C15-C16-Si17-C18 -72°  0.27
3          C1-C2-C3-C4 9°; C1-C2-C8-C9 50°; C15-C16-Si17-C18 -73°      0.83
4          C1-C2-C3-C4 -130°; C1-C2-C8-C9 52°; C15-C16-Si17-C18 -74°   0.83
5          C1-C2-C3-C4 64°; C1-C2-C8-C9 173°; C15-C16-Si17-C18 48°     0.92

## C[C@@H](c1c[nH]cn1)c1cccnn1

conformer  shape                                relative energy (kcal/mol)
1          C1-C2-C3-C4 -131°; C1-C2-C8-C9 -69°  0.00
2          C1-C2-C3-C4 17°; C1-C2-C8-C9 162°    0.96
3          C1-C2-C3-C4 140°; C1-C2-C8-C9 -48°   1.78